## Computed acidities of CC(=O)C(O)B(O)O (gas phase, 298.15 K, ±0.02 eV)

ion formed: atom; deprotonation enthalpy (eV)
CC(=O)[C-](O)B(O)O: C; 15.075
CC(=O)C(O)B([O-])O: O; 15.086
[CH2-]C(=O)C(O)B(O)O: C; 15.265
CC(=O)C([O-])B(O)O: O; 15.342